## Computed reaction enthalpies from bond strengths (gas phase, 298.15 K, bond dissociation enthalpies in kJ/mol, ±2 kJ/mol)

C=C(C)CC(N=O)NC(C)=O + S -> CC(=O)NS + C=C(C)CCN=O; broken N-C in C=C(C)CC(N=O)NC(C)=O 281.4, S-H in S 380.5; formed N-S in CC(=O)NS 303.6, C-H in C=C(C)CCN=O 285.2; ΔH 661.9 - 588.8 = 73.1 kJ/mol